Reaction energies (computed, isolated molecules, 298.15 K, machine-learned potential, ±0.6 kcal/mol)

reaction: heat of reaction (kcal/mol)
- NC(=O)c1cnnnc1 + O (water) = N (ammonia) + O=C(O)c1cnnnc1: 1.0
- NC(=O)c1cnnnc1 + ClCl (chlorine) = NC(=O)c1cnnnc1Cl + Cl (hydrogen chloride): -28.1
- NC(=O)c1cnnnc1 + O[N+](=O)[O-] (nitric acid) = NC(=O)c1cnnnc1[N+](=O)[O-] + O (water): -21.6
- NC(=O)c1cnnnc1 + C (methane) = Cc1cnnnc1 + NC=O (formamide): 4.2
- NC(=O)c1cnon1 + ClCl (chlorine) = NC(=O)c1nonc1Cl + Cl (hydrogen chloride): -22.1
- NC(=O)c1cnon1 + O[N+](=O)[O-] (nitric acid) = NC(=O)c1nonc1[N+](=O)[O-] + O (water): -13.2
- NC(=O)c1cnon1 + O (water) = N (ammonia) + O=C(O)c1cnon1: 5.7
- NC(=O)c1cnsc1 + C (methane) = Cc1cnsc1 + NC=O (formamide): 7.6
- NC(=O)c1cnsc1 + O[N+](=O)[O-] (nitric acid) = NC(=O)c1cnsc1[N+](=O)[O-] + O (water): -20.9
- NC(=O)c1cnsc1 + ClCl (chlorine) = NC(=O)c1csnc1Cl + Cl (hydrogen chloride): -28.8
- NC(=O)c1cnsc1 + O (water) = N (ammonia) + O=C(O)c1cnsc1: 0.3
- NC(=O)c1nccnn1 + ClCl (chlorine) = NC(=O)c1nncc(Cl)n1 + Cl (hydrogen chloride): -29.8
- NC(=O)c1nccnn1 + O (water) = N (ammonia) + O=C(O)c1nccnn1: 4.6
- NC(=O)c1nccnn1 + ClCl (chlorine) = NC(=O)c1ncc(Cl)nn1 + Cl (hydrogen chloride): -28.0
- NC(=O)c1nccnn1 + C (methane) = Cc1nccnn1 + NC=O (formamide): 3.7
- NC(=O)c1nnco1 + O (water) = N (ammonia) + O=C(O)c1nnco1: 6.2
- NC(=O)c1nnco1 + O[N+](=O)[O-] (nitric acid) = NC(=O)c1nnc([N+](=O)[O-])o1 + O (water): -14.0
- NC(=O)c1nnco1 + C (methane) = Cc1nnco1 + NC=O (formamide): 2.9
- NC(=O)c1nnco1 + ClCl (chlorine) = NC(=O)c1nnc(Cl)o1 + Cl (hydrogen chloride): -24.0
- NC(=O)c1nncs1 + ClCl (chlorine) = NC(=O)c1nnc(Cl)s1 + Cl (hydrogen chloride): -25.1
- NC(=O)c1nncs1 + O[N+](=O)[O-] (nitric acid) = NC(=O)c1nnc([N+](=O)[O-])s1 + O (water): -18.9
- NC(=O)c1nncs1 + O (water) = N (ammonia) + O=C(O)c1nncs1: 5.7
- NC(=O)c1nncs1 + C (methane) = Cc1nncs1 + NC=O (formamide): 7.7
- NC(=O)c1nnno1 + O (water) = N (ammonia) + O=C(O)c1nnno1: 7.2
- NC(=O)c1nnno1 + C (methane) = Cc1nnno1 + NC=O (formamide): -0.1
- NC(=O)c1nnon1 + O (water) = N (ammonia) + O=C(O)c1nnon1: 5.5
- NC(=O)c1nnon1 + C (methane) = Cc1nnon1 + NC=O (formamide): 0.4